Distorted molecules: calculated positions (Å) and forces (kcal/mol/Å, ±0.2); atoms in the order of the SMILES, hydrogens last

N[C@H](CS)CC(=O)O

Energy above the relaxed shape: 11.5 kcal/mol

atom x y z Fx Fy Fz
N1 0.861 1.282 -0.085 -5.6 5.8 1.3
C2 -0.215 0.351 -0.437 2.1 1.8 -0.2
C3 -1.592 0.780 0.073 -0.1 -1.3 0.0
S4 -1.692 1.019 1.868 -0.2 0.3 0.4
C5 0.161 -1.045 0.054 -3.5 -3.9 0.7
C6 1.383 -1.648 -0.619 -0.1 32.5 6.9
O7 1.442 -2.808 -0.925 15.3 17.4 -1.8
O8 2.370 -0.702 -0.795 51.7 -204.6 -60.5
H9 0.763 2.155 -0.588 -0.9 0.1 0.4
H10 0.803 1.498 0.905 -0.6 0.4 0.2
H11 -0.273 0.328 -1.528 -0.1 0.0 0.2
H12 -1.849 1.753 -0.346 0.2 0.1 -0.2
H13 -2.357 0.072 -0.241 0.0 0.2 0.1
H14 -1.672 -0.272 2.212 -0.1 -0.2 0.0
H15 0.368 -1.000 1.127 0.0 -0.2 -0.2
H16 -0.660 -1.744 -0.096 -1.0 0.2 0.6
H17 2.125 0.091 -0.545 -57.0 151.3 52.0

C/N=C(/CCF)COC

Energy above the relaxed shape: 22.2 kcal/mol

atom x y z Fx Fy Fz
C1 1.155 -0.702 -2.153 -49.4 50.7 -29.6
N2 1.293 -0.364 -0.742 -3.2 1.0 -11.3
C3 0.263 -0.371 0.005 -2.8 -1.0 2.8
C4 0.424 -0.050 1.465 0.4 -0.6 -0.3
C5 1.865 0.161 1.859 0.3 0.1 0.4
F6 1.911 0.449 3.221 0.0 -0.1 -0.2
C7 -1.142 -0.750 -0.429 -0.5 1.7 -1.0
O8 -2.136 -0.047 0.280 0.1 -0.4 0.9
C9 -2.240 1.289 -0.165 0.2 0.2 -0.1
H10 2.124 -0.596 -2.631 -4.5 5.9 -3.2
H11 0.239 0.156 -2.818 64.4 -60.8 44.1
H12 0.820 -1.730 -2.291 -5.9 3.1 -2.6
H13 -0.157 0.838 1.717 -0.1 0.0 -0.3
H14 -0.007 -0.861 2.057 0.0 0.1 -0.1
H15 2.311 0.997 1.326 0.0 0.0 -0.2
H16 2.466 -0.728 1.684 0.0 0.0 0.1
H17 -1.295 -1.808 -0.210 0.6 0.0 0.1
H18 -1.270 -0.607 -1.506 0.6 0.0 0.6
H19 -2.563 1.327 -1.209 0.1 0.0 -0.1
H20 -1.288 1.820 -0.075 0.0 0.1 -0.1
H21 -2.981 1.779 0.459 -0.3 0.0 0.1

N#CC[C@H]1CCC=C1C=O

Energy above the relaxed shape: 108.6 kcal/mol

atom x y z Fx Fy Fz
N1 1.123 1.206 -2.358 -89.7 36.1 -320.6
C2 1.429 1.134 -1.339 80.0 -80.3 375.5
C3 1.589 0.564 0.224 202.9 116.9 -154.3
C4 0.477 0.168 0.814 -200.0 -81.9 140.0
C5 -0.859 1.110 0.727 90.1 91.5 -12.5
C6 -1.843 0.636 -0.473 122.2 -17.1 48.7
C7 -1.278 -0.794 -0.502 -42.8 -59.1 -13.9
C8 -0.181 -1.148 0.225 -38.4 155.0 -7.4
C9 0.511 -2.310 0.226 -131.1 -109.3 -93.9
O10 1.521 -2.538 0.696 171.1 -17.8 84.2
H11 2.093 1.489 0.599 -15.4 -16.7 13.4
H12 2.441 -0.154 0.164 -21.0 4.7 -1.0
H13 0.816 0.001 2.012 -28.2 5.8 -68.8
H14 -0.274 2.271 0.542 -48.1 -68.5 2.5
H15 -1.230 1.288 1.739 -14.2 -14.0 -8.8
H16 -1.447 1.185 -1.373 -36.7 -9.9 15.4
H17 -2.802 0.623 -0.029 -30.8 11.0 -17.1
H18 -1.923 -1.617 -1.004 31.2 31.1 13.5
H19 0.002 -3.203 -0.309 -1.1 22.5 4.9

c1ccc(C[C@H]2C[C@@H]2[C@@H]2CO2)cc1

Energy above the relaxed shape: 8.9 kcal/mol

atom x y z Fx Fy Fz
C1 -1.980 3.072 1.141 -0.8 10.0 5.4
C2 -2.731 1.903 1.192 2.7 50.6 23.4
C3 -2.343 0.919 0.369 -83.3 -130.9 4.4
C4 -1.324 0.903 -0.509 42.8 21.2 -25.5
C5 -0.940 -0.288 -1.345 -3.5 -1.0 2.3
C6 -0.068 -1.252 -0.578 -0.9 0.3 0.8
C7 0.917 -2.128 -1.298 0.0 0.1 -0.4
C8 1.402 -0.982 -0.453 0.6 0.2 -0.3
C9 2.084 -1.256 0.842 -0.1 0.1 0.0
C10 3.137 -2.262 0.964 -0.5 -0.1 -0.8
O11 1.810 -2.526 1.435 0.1 -0.3 0.2
C12 -0.582 2.082 -0.553 9.2 3.3 -6.2
C13 -0.905 3.161 0.264 0.1 0.2 -0.2
H14 -2.236 3.909 1.774 0.9 1.3 -0.1
H15 -3.573 1.828 1.866 1.3 -4.0 -3.1
H16 -2.993 -0.079 0.414 31.2 47.3 -2.2
H17 -1.839 -0.804 -1.688 -0.2 0.1 0.2
H18 -0.403 0.045 -2.237 -0.4 0.7 1.1
H19 -0.526 -1.694 0.299 0.0 0.1 -0.3
H20 1.069 -3.123 -0.908 0.0 -0.2 0.0
H21 0.992 -2.025 -2.371 0.0 0.1 0.1
H22 1.774 -0.110 -0.976 0.0 -0.1 0.1
H23 2.081 -0.438 1.554 0.0 0.2 0.1
H24 3.885 -2.173 1.740 0.3 0.1 0.4
H25 3.421 -2.822 0.081 0.0 0.0 0.2
H26 0.253 2.160 -1.239 0.4 1.2 0.2
H27 -0.322 4.070 0.212 -0.2 -0.4 0.1

COP(=O)(CN(C)C)OC

Energy above the relaxed shape: 8.3 kcal/mol

atom x y z Fx Fy Fz
C1 -1.751 -2.707 1.612 -0.2 -18.9 -2.3
O2 -1.689 -1.540 0.784 -16.0 -14.1 14.3
P3 -0.283 -0.946 0.500 0.3 22.6 -60.5
O4 0.751 -1.865 0.031 2.1 -5.2 1.5
C5 -0.807 0.385 -0.686 59.8 -34.1 5.9
N6 0.375 1.186 -1.055 -32.2 22.3 40.6
C7 1.162 0.576 -2.041 46.9 -24.5 -14.8
C8 -0.095 2.492 -1.486 34.6 0.1 -36.3
O9 0.085 -0.173 1.783 2.5 11.5 33.4
C10 1.438 0.168 2.062 21.3 22.9 -2.8
H11 -1.411 -2.501 2.623 -2.5 5.6 1.6
H12 -2.792 -3.040 1.622 7.1 3.1 0.0
H13 -1.103 -3.505 1.211 -8.1 8.7 -0.3
H14 -1.502 0.973 -0.174 -25.3 22.8 17.1
H15 -1.251 -0.057 -1.553 -13.4 -9.1 -16.2
H16 0.627 0.459 -2.963 -12.2 -3.0 -22.2
H17 1.512 -0.438 -1.742 -6.2 18.1 -0.4
H18 2.056 1.195 -2.270 -11.5 -7.4 6.0
H19 0.764 3.154 -1.747 -11.6 -13.5 3.6
H20 -0.637 2.977 -0.736 -19.2 13.2 29.4
H21 -0.734 2.418 -2.380 0.4 -0.1 -0.8
H22 2.105 -0.689 1.887 -7.1 9.0 -1.1
H23 1.736 1.055 1.435 -5.6 -24.2 10.6
H24 1.497 0.480 3.112 -3.9 -5.7 -6.5

C/N=C(/C#N)C[C@H]1CO1

Energy above the relaxed shape: 15.4 kcal/mol

atom x y z Fx Fy Fz
C1 0.316 -1.700 -1.500 0.6 0.3 -0.9
N2 0.768 -0.327 -1.580 -0.4 0.0 -1.1
C3 0.938 0.359 -0.523 -0.4 -0.5 2.6
C4 1.356 1.738 -0.713 0.2 0.7 -0.1
N5 1.669 2.851 -0.782 0.0 -0.5 -0.2
C6 0.729 -0.036 0.921 11.5 6.7 4.1
C7 -0.698 0.156 1.379 112.8 59.6 95.2
C8 -1.651 1.027 0.695 3.0 58.1 8.0
O9 -1.589 -0.330 0.644 -133.8 -123.9 -115.0
H10 -0.652 -1.752 -1.994 -0.3 -0.3 -0.4
H11 0.207 -2.099 -0.495 0.3 -0.5 0.6
H12 1.011 -2.311 -2.074 -0.6 0.2 0.5
H13 1.381 0.572 1.548 1.1 -0.9 -0.9
H14 1.012 -1.078 1.070 -0.9 -0.5 0.0
H15 -0.854 -0.027 2.436 7.5 5.5 8.8
H16 -2.468 1.458 1.260 -0.8 -2.1 -0.3
H17 -1.351 1.565 -0.194 0.1 -1.9 -1.1

C#CCNC(=O)Nc1ccc(C(F)(F)F)cc1

Energy above the relaxed shape: 48.0 kcal/mol

atom x y z Fx Fy Fz
C1 -1.285 -4.906 -2.270 12.3 10.4 25.1
C2 -0.765 -4.595 -1.226 -8.3 -3.4 -6.7
C3 -0.250 -4.256 0.087 -57.1 -37.0 60.1
N4 -0.800 -2.982 0.633 75.8 -45.8 -23.3
C5 -0.012 -1.959 0.316 107.4 117.4 -34.9
O6 1.242 -1.968 -0.173 -144.0 -14.5 54.6
N7 -0.649 -0.672 0.625 59.3 -59.9 -40.7
C8 -0.130 0.618 0.352 -10.0 -61.5 37.3
C9 1.054 0.892 -0.312 -43.9 -44.9 -7.4
C10 1.251 2.206 -0.455 165.7 38.8 -90.1
C11 0.643 3.246 0.109 -43.5 18.3 38.5
C12 1.057 4.667 0.018 7.0 -13.0 -74.9
F13 2.336 4.840 -0.221 40.0 -10.9 6.2
F14 0.758 5.390 1.026 -23.5 25.3 49.3
F15 0.497 5.233 -1.089 -19.4 2.5 2.0
C16 -0.467 2.908 0.857 -18.5 36.0 25.8
C17 -0.824 1.595 1.019 -52.1 18.9 19.5
H18 -1.735 -5.095 -3.185 -9.0 -6.7 -21.7
H19 0.807 -4.205 0.099 20.6 6.0 1.6
H20 -0.594 -5.049 0.883 18.0 25.8 -40.0
H21 -1.759 -2.849 0.618 -44.2 4.1 -2.3
H22 -1.491 -0.754 1.133 -16.2 6.7 10.5
H23 1.597 0.101 -0.809 2.9 7.3 4.6
H24 2.255 2.476 -1.077 -55.7 -12.8 31.8
H25 -1.016 3.721 1.354 2.8 -14.0 -2.6
H26 -1.746 1.344 1.643 33.5 6.8 -22.3

C#CC[C@H]1C=C(O)C1

Energy above the relaxed shape: 7.5 kcal/mol

atom x y z Fx Fy Fz
C1 1.298 -3.116 0.038 -10.1 40.3 16.2
C2 1.032 -2.019 0.505 9.6 -43.1 -26.3
C3 0.670 -0.708 0.988 15.8 -1.6 59.1
C4 -0.512 -0.109 0.308 -30.0 -13.5 6.9
C5 -0.850 1.352 0.627 -16.2 -38.1 103.5
C6 -0.648 1.681 -0.588 23.2 64.5 -105.4
O7 -0.668 2.872 -1.298 -5.1 -12.5 15.1
C8 -0.252 0.344 -1.138 -5.2 4.2 -15.1
H9 1.528 -4.053 -0.382 2.4 -8.5 -2.2
H10 1.535 -0.039 0.912 -1.9 -0.1 -2.4
H11 0.509 -0.833 2.120 -0.7 8.9 -33.7
H12 -1.375 -0.802 0.359 8.8 8.0 2.5
H13 -1.142 1.823 1.580 4.3 -3.4 -18.8
H14 -0.943 3.595 -0.708 3.5 -12.2 -6.0
H15 0.778 0.217 -1.470 -0.2 4.7 1.6
H16 -0.916 -0.075 -1.902 1.7 2.4 5.0